**Conformers, calculated (isolated molecules, atoms numbered as in the SMILES, hydrogens last, from a machine-learned potential, ±0.1 kcal/mol)**

**COc1ncc([C@@H](O)[C@@]23CCCC[C@@]2(N)CN3)cc1O**

conformer: shape | ΔE (kcal/mol)
- 1: C1-O2-C3-N4 -1°; C5-C6-C7-O8 -34°; C6-C7-O8-H26 -51°; C6-C7-C9-C10 71°; C13-C14-N15-H35 -54° | 0.00
- 2: C1-O2-C3-N4 1°; C5-C6-C7-O8 142°; C6-C7-O8-H26 -53°; C6-C7-C9-C10 71°; C13-C14-N15-H35 -178°; C7 on C9 axial; N17 on C9 equatorial; N15 on C14 axial; C16 on C14 equatorial | 0.29
- 3: C1-O2-C3-N4 -2°; C5-C6-C7-O8 -35°; C6-C7-O8-H26 -51°; C6-C7-C9-C10 69°; C13-C14-N15-H35 -178°; C7 on C9 axial; N17 on C9 equatorial; N15 on C14 axial; C16 on C14 equatorial | 0.38
- 4: C1-O2-C3-N4 -1°; C5-C6-C7-O8 143°; C6-C7-O8-H26 -169°; C6-C7-C9-C10 71°; C13-C14-N15-H35 -54°; C7 on C9 axial; N17 on C9 equatorial; N15 on C14 axial; C16 on C14 equatorial | 1.30
- 5: C1-O2-C3-N4 0°; C5-C6-C7-O8 -36°; C6-C7-O8-H26 165°; C6-C7-C9-C10 -30°; C13-C14-N15-H35 -43°; hydrogen bond O8-H···N17 1.88 Å | 1.35

**COc1ncc([C@@H](O)[C@@]23CCCC[C@]2(N)CN3)cc1O**

- 1: C1-O2-C3-N4 -1°; C5-C6-C7-O8 129°; C6-C7-O8-H26 92°; C6-C7-C9-C10 42°; C13-C14-N15-H35 40°; hydrogen bond O8-H···N17 1.96 Å; hydrogen bond N15-H···O8 2.13 Å | 0.00
- 2: C1-O2-C3-N4 -1°; C5-C6-C7-O8 140°; C6-C7-O8-H26 -179°; C6-C7-C9-C10 52°; C13-C14-N15-H35 43°; hydrogen bond O8-H···N15 1.89 Å | 0.56
- 3: C1-O2-C3-N4 -1°; C5-C6-C7-O8 -11°; C6-C7-O8-H26 177°; C6-C7-C9-C10 -44°; C13-C14-N15-H35 -52°; hydrogen bond O8-H···N17 2.17 Å | 1.16
- 4: C1-O2-C3-N4 1°; C5-C6-C7-O8 -46°; C6-C7-O8-H26 166°; C6-C7-C9-C10 55°; C13-C14-N15-H35 43°; hydrogen bond O8-H···N15 1.88 Å | 2.95
- 5: C1-O2-C3-N4 1°; C5-C6-C7-O8 117°; C6-C7-O8-H26 -49°; C6-C7-C9-C10 44°; C13-C14-N15-H35 176°; hydrogen bond N15-H···O8 2.15 Å; hydrogen bond N17-H···O8 2.18 Å | 3.44